## Calculated conformers of CO[C@]1(O[C@H]2O[C@]2(N)C(N)=O)C[C@@H](N(C)CNN)SCN1 (isolated molecules, atoms numbered as in the SMILES, hydrogens last, machine-learned potential, ±0.4 kJ/mol)

conformer,shape,relative energy (kJ/mol)
1,C1-O2-C3-O4 64°; O2-C3-O4-C5 64°; C3-O4-C5-O6 106°; O6-C7-N8-H26 36°; O6-C7-C9-N10 -24°; O2 on C3 axial; O4 on C3 equatorial; N14 on C13 equatorial,0.00
2,C1-O2-C3-O4 -85°; O2-C3-O4-C5 34°; C3-O4-C5-O6 89°; O6-C7-N8-H26 -62°; O6-C7-C9-N10 151°; O2 on C3 axial; O4 on C3 equatorial; N14 on C13 equatorial,22.12
3,C1-O2-C3-O4 -58°; O2-C3-O4-C5 -67°; C3-O4-C5-O6 179°; O6-C7-N8-H26 47°; O6-C7-C9-N10 160°,27.33
4,C1-O2-C3-O4 -57°; O2-C3-O4-C5 -64°; C3-O4-C5-O6 88°; O6-C7-N8-H26 -157°; O6-C7-C9-N10 -15°,28.57
5,C1-O2-C3-O4 68°; O2-C3-O4-C5 -165°; C3-O4-C5-O6 93°; O6-C7-N8-H26 60°; O6-C7-C9-N10 149°; O2 on C3 axial; O4 on C3 equatorial; N14 on C13 equatorial,38.71